**Computed reaction energies (isolated molecules, 298.15 K, machine-learned potential, ±0.6 kcal/mol)**

reaction,type,ΔH (kcal/mol),ΔG (kcal/mol)
C=CS(=O)(=O)CCC1CC1 + hydrogen chloride (Cl) -> CC(Cl)S(=O)(=O)CCC1CC1,addition of hydrogen chloride to the C=C bond,-16.6,-5.5
C=CS(=O)(=O)CCC1CC1 + hydrogen bromide (Br) -> O=S(=O)(CCBr)CCC1CC1,addition of hydrogen bromide to the C=C bond,-17.8,-7.2
C=CS(=O)(=O)CCC1CC1 + methane (C) -> C=CS(C)(=O)=O + ethylcyclopropane (CCC1CC1),exchange of groups with methane,3.9,1.8
C=CS(=O)(=O)CCC1CC1 + bromine (BrBr) -> O=S(=O)(CCC1CC1)C(Br)CBr,addition of bromine to the C=C bond,-25.8,-13.9
C=CS(=O)(=O)CCC1CC1 + hydrogen ([H][H]) -> C=CS(=O)(=O)CCCCC,opening of the three-membered ring with hydrogen,-35.5,-27.7
C=CS(=O)(=O)CCC1CC1 + hydrogen ([H][H]) -> CCS(=O)(=O)CCC1CC1,hydrogenation of the C=C bond,-33.6,-25.2
C=CS(=O)(=O)CCC1CC1 + hydrogen ([H][H]) -> C=CS(=O)(=O)CCC(C)C,opening of the three-membered ring with hydrogen,-37.4,-29.3
C=CS(=O)(=O)CCC1CC1 + water (O) -> CC(O)S(=O)(=O)CCC1CC1,addition of water to the C=C bond,-15.6,-4.3